Geometry (computed, isolated molecules, Å, at the energy minimum)

N[C@@H](CCl)C(=O)NCC1CC1, C7H13ClN2O

Rotational constants (GHz): 2.437, 0.371, 0.357

24
N[C@@H](CCl)C(=O)NCC1CC1
H 1.09 -1.16 -1.86
H -0.44 -3.85 -2.21
C -1.43 -0.79 -0.88
H -1.25 -0.26 -1.82
C 0.14 1.96 1.24
H -0.84 -2.72 -0.02
H -1.38 0.01 1.13
H 1.46 -2.72 -0.99
C 0.72 -2.09 -1.46
H -0.51 2.83 1.15
H -0.79 -2.29 -3.08
C -0.41 -2.77 -2.19
C 1.58 2.44 1.16
Cl 1.91 3.60 2.49
H 0.49 0.57 2.69
O 0.40 1.35 -1.07
N -1.03 0.11 0.19
H -0.24 1.91 3.23
C -0.66 -2.08 -0.87
H 2.28 1.62 1.28
N -0.22 1.25 2.46
H 1.77 2.95 0.23
H -2.50 -0.97 -0.79
C -0.14 1.10 -0.00

COCCC(=O)c1ccccc1C#N, C11H11NO2

Rotational constants (GHz): 1.118, 0.435, 0.352

25
COCCC(=O)c1ccccc1C#N
H 2.10 1.15 1.98
H 1.53 -0.52 -0.51
C -3.34 -0.17 -0.93
C 0.43 0.41 -2.72
H -2.41 0.46 0.91
O 1.64 -0.86 2.02
C 2.21 0.25 1.37
H 3.23 -1.17 3.31
H 2.01 1.16 -0.56
C 1.50 0.42 0.05
H 3.28 0.07 1.20
H -4.31 -0.31 -0.49
O -0.23 1.57 1.21
C 0.07 0.87 0.26
C 2.15 -1.02 3.32
H -1.74 -0.38 -3.91
C -2.28 0.26 -0.14
C -3.15 -0.41 -2.29
H 1.67 -1.89 3.76
C -0.82 0.19 -2.06
C -1.90 -0.22 -2.85
N 1.42 0.59 -3.28
C -1.01 0.43 -0.69
H -3.97 -0.74 -2.90
H 1.92 -0.14 3.94

CSc1cc2ccc(C(C)(C)C)cc2o1, C13H16OS

Rotational constants (GHz): 1.667, 0.236, 0.217

31
CSc1cc2ccc(C(C)(C)C)cc2o1
H 4.72 -3.39 0.97
H -2.71 2.69 -2.25
C -3.32 0.29 -1.19
H 2.63 -2.37 1.89
H 5.11 -2.08 2.12
C -2.23 1.25 -0.72
H -1.46 1.55 -2.74
C 1.07 -1.07 0.89
H -0.40 -1.85 2.28
H -2.94 -0.37 -1.97
H 0.45 1.23 -1.56
H -3.11 1.56 1.25
C 0.23 0.57 -0.73
C 5.29 -2.48 1.12
H -4.17 0.85 -1.58
S 4.88 -1.26 -0.13
H -3.64 2.72 0.02
H -2.02 2.85 0.73
C 1.24 -0.19 -0.17
C -1.84 2.14 -1.90
C -0.21 -1.18 1.44
C 2.36 -1.65 1.14
H -1.08 2.87 -1.62
H -2.22 -0.52 1.33
C -1.23 -0.43 0.90
C -1.04 0.46 -0.18
H -3.68 -0.34 -0.37
O 2.55 -0.20 -0.59
C 3.20 -1.09 0.23
C -2.78 2.15 0.39
H 6.35 -2.70 1.00

C=CCNC(=S)Nc1ccc(F)cc1, C10H11FN2S

Rotational constants (GHz): 0.854, 0.326, 0.251

25
C=CCNC(=S)Nc1ccc(F)cc1
N 0.31 -1.84 -0.81
H -1.12 0.30 -1.54
C 2.08 2.44 -0.17
H 0.43 -2.80 -1.08
H 3.13 0.88 -1.21
H 0.59 0.40 0.16
F -4.63 -0.39 1.16
H 2.91 2.82 1.73
S 2.82 -1.77 -1.56
C -0.95 -1.44 -0.29
C -2.83 -1.88 1.16
C -2.83 0.08 -0.27
H 1.51 2.84 -1.00
C 2.55 1.02 -0.30
C -1.57 -2.23 0.67
C 1.46 -1.10 -0.89
H 3.18 0.75 0.54
C -1.59 -0.29 -0.77
H -3.33 -2.48 1.90
N 1.39 0.15 -0.39
C 2.34 3.20 0.89
H -1.07 -3.11 1.04
C -3.43 -0.73 0.69
H -3.34 0.96 -0.62
H 2.00 4.23 0.95

COC(=O)NC(=S)NCF, C4H7FN2O2S

Rotational constants (GHz): 1.973, 0.606, 0.483

17
COC(=O)NC(=S)NCF
O 1.33 0.33 0.36
C -1.26 -2.51 1.35
O 0.85 1.95 -1.14
N -0.68 0.40 -0.77
H -2.03 -2.97 0.75
C 0.58 0.85 -0.44
C 2.14 2.51 -0.88
H -0.48 -3.21 1.63
H 2.92 1.79 -1.12
F -1.85 -2.07 2.53
H -1.20 0.93 -1.44
H 0.23 -1.08 0.91
H 2.22 2.80 0.17
S -2.90 -0.98 -0.79
C -1.37 -0.69 -0.25
H 2.21 3.38 -1.52
N -0.69 -1.42 0.65

C=CO[C@@H](C#N)/C=C/c1ccco1, C10H9NO2

Rotational constants (GHz): 2.114, 0.343, 0.308

22
C=CO[C@@H](C#N)/C=C/c1ccco1
H -1.26 3.62 -1.25
C 0.31 -0.54 -0.51
C -0.03 -0.08 0.70
O 1.24 -2.59 0.34
C 0.95 -1.81 -0.74
H -1.66 5.01 0.68
C -1.97 1.06 1.65
C 1.83 -3.72 -0.14
C 1.92 -3.67 -1.49
C -0.69 1.25 0.93
H 0.15 -0.67 1.59
C 1.35 -2.43 -1.89
H 1.24 -2.03 -2.88
H 2.12 -4.45 0.59
H 2.35 -4.43 -2.13
O -0.89 1.90 -0.30
C -1.21 3.22 -0.25
H 0.11 0.06 -1.38
N -2.95 0.88 2.24
H -0.05 1.87 1.57
C -1.43 3.97 0.83
H -1.41 3.59 1.84